Calculated reaction enthalpies from bond strengths (isolated molecules, 298.15 K, bond dissociation enthalpies in kJ/mol, ±1.9 kJ/mol):

CC(CC(=O)O)N=O + Br → CBr + O=NCCC(=O)O
Broken: C-C in CC(CC(=O)O)N=O 254, Br-H in Br 365
Formed: C-Br in CBr 294, C-H in O=NCCC(=O)O 296
ΔH = 619 - 590 = 29 kJ/mol

CC(CCl)N=O + S → O=NC(S)CCl + C
Broken: C-C in CC(CCl)N=O 257, S-H in S 380
Formed: C-S in O=NC(S)CCl 188, C-H in C 438
ΔH = 637 - 626 = 11 kJ/mol

CC(CF)N=O + ClCl → FCCl + CC(Cl)N=O
Broken: C-C in CC(CF)N=O 252, Cl-Cl in ClCl 242
Formed: C-Cl in FCCl 355, C-Cl in CC(Cl)N=O 218
ΔH = 494 - 573 = -79 kJ/mol